## Calculated bond strengths (gas phase, 298.15 K, machine-learned potential, ±0.5 kcal/mol)

### OC=COc1ccccc1

| bond | radicals formed | bond dissociation enthalpy (kcal/mol) |
| --- | --- | --- |
| C-O | [O]C=CO + [c]1ccccc1 (phenyl radical) | 67.5 |
| O-H | [O]C=COc1ccccc1 + [H] (hydrogen atom) | 79.8 |
| C-O | [CH]=CO + [O]c1ccccc1 (phenoxy radical) | 80.1 |
| C-O | [OH] (hydroxyl radical) + [CH]=COc1ccccc1 | 111.6 |
| C-H | OC=[C]Oc1ccccc1 + [H] (hydrogen atom) | 112.2 |
| C-H | OC=COc1c[c]ccc1 + [H] (hydrogen atom) | 112.6 |
| C-H | OC=COc1[c]cccc1 + [H] (hydrogen atom) | 113.4 |
| C-H | OC=COc1cc[c]cc1 + [H] (hydrogen atom) | 113.7 |
| C-H | O[C]=COc1ccccc1 + [H] (hydrogen atom) | 114.4 |

### OC=C[SiH3]

| bond | radicals formed | bond dissociation enthalpy (kcal/mol) |
| --- | --- | --- |
| O-H | [O]C=C[SiH3] + [H] (hydrogen atom) | 86.6 |
| Si-H | OC=C[SiH2] + [H] (hydrogen atom) | 90.3 |
| C-Si | [CH]=CO + [SiH3] | 101.3 |
| C-H | OC=[C][SiH3] + [H] (hydrogen atom) | 106.1 |
| C-H | O[C]=C[SiH3] + [H] (hydrogen atom) | 108.3 |
| C-O | [OH] (hydroxyl radical) + [CH]=C[SiH3] | 109.4 |

### C#CC=COCC=C

| bond | radicals formed | bond dissociation enthalpy (kcal/mol) |
| --- | --- | --- |
| C-O | C#CC=C[O] + [CH2]C=C (allyl radical) | 43.8 |
| C-H | C#CC=CO[CH]C=C + [H] (hydrogen atom) | 83.1 |
| C-C | C#CC=CO[CH2] + [CH]=C (vinyl radical) | 98.9 |
| C-H | C#C[C]=COCC=C + [H] (hydrogen atom) | 102.8 |
| C-O | [CH]=CC#C + C=CC[O] | 103.4 |
| C-H | C#CC=COC[C]=C + [H] (hydrogen atom) | 109.4 |
| C-H | C#CC=[C]OCC=C + [H] (hydrogen atom) | 111.0 |
| C-H | [CH]=CCOC=CC#C + [H] (hydrogen atom) | 111.6 |
| C-H | [C]#CC=COCC=C + [H] (hydrogen atom) | 125.9 |
| C-C | [C]#C + [CH]=COCC=C | 139.6 |

### C#CC=COCCC#N

| bond | radicals formed | bond dissociation enthalpy (kcal/mol) |
| --- | --- | --- |
| C-O | C#CC=C[O] + [CH2]CC#N | 59.2 |
| C-C | C#CC=CO[CH2] + [CH2]C#N | 81.3 |
| C-H | C#CC=COC[CH]C#N + [H] (hydrogen atom) | 94.5 |
| C-H | C#CC=CO[CH]CC#N + [H] (hydrogen atom) | 98.3 |
| C-H | C#C[C]=COCCC#N + [H] (hydrogen atom) | 102.7 |
| C-O | [CH]=CC#C + N#CCC[O] | 103.1 |
| C-H | C#CC=[C]OCCC#N + [H] (hydrogen atom) | 111.3 |
| C-C | C#CC=COC[CH2] + [C]#N | 120.2 |
| C-H | [C]#CC=COCCC#N + [H] (hydrogen atom) | 126.5 |
| C-C | [C]#C + [CH]=COCCC#N | 139.2 |

### C#CC=COCCc1ccccc1

| bond | radicals formed | bond dissociation enthalpy (kcal/mol) |
| --- | --- | --- |
| C-O | C#CC=C[O] + [CH2]Cc1ccccc1 | 60.3 |
| C-C | C#CC=CO[CH2] + [CH2]c1ccccc1 (benzyl radical) | 77.4 |
| C-H | C#CC=COC[CH]c1ccccc1 + [H] (hydrogen atom) | 90.9 |
| C-H | C#CC=CO[CH]Cc1ccccc1 + [H] (hydrogen atom) | 97.8 |
| C-H | C#C[C]=COCCc1ccccc1 + [H] (hydrogen atom) | 102.7 |
| C-O | [CH]=CC#C + [O]CCc1ccccc1 | 103.7 |
| C-C | C#CC=COC[CH2] + [c]1ccccc1 (phenyl radical) | 103.8 |
| C-H | C#CC=[C]OCCc1ccccc1 + [H] (hydrogen atom) | 111.0 |
| C-H | C#CC=COCCc1[c]cccc1 + [H] (hydrogen atom) | 112.6 |
| C-H | C#CC=COCCc1c[c]ccc1 + [H] (hydrogen atom) | 112.7 |
| C-H | C#CC=COCCc1cc[c]cc1 + [H] (hydrogen atom) | 113.0 |
| C-H | [C]#CC=COCCc1ccccc1 + [H] (hydrogen atom) | 124.8 |
| C-C | [C]#C + [CH]=COCCc1ccccc1 | 140.2 |

### C#CC=COCO

| bond | radicals formed | bond dissociation enthalpy (kcal/mol) |
| --- | --- | --- |
| C-O | C#CC=C[O] + [CH2]O | 62.1 |
| C-H | C#CC=CO[CH]O + [H] (hydrogen atom) | 98.0 |
| C-O | C#CC=CO[CH2] + [OH] (hydroxyl radical) | 99.2 |
| C-O | [CH]=CC#C + [O]CO | 101.6 |
| C-H | C#C[C]=COCO + [H] (hydrogen atom) | 103.0 |
| O-H | C#CC=COC[O] + [H] (hydrogen atom) | 106.7 |
| C-H | C#CC=[C]OCO + [H] (hydrogen atom) | 110.0 |
| C-H | [C]#CC=COCO + [H] (hydrogen atom) | 122.9 |
| C-C | [C]#C + [CH]=COCO | 140.1 |

### C#CCC=COCC

| bond | radicals formed | bond dissociation enthalpy (kcal/mol) |
| --- | --- | --- |
| C-O | C#CCC=C[O] + [CH2]C (ethyl radical) | 63.2 |
| C-H | C#C[CH]C=COCC + [H] (hydrogen atom) | 77.8 |
| C-C | C#CCC=CO[CH2] + [CH3] (methyl radical) | 89.3 |
| C-C | C#C[CH2] + [CH]=COCC | 91.1 |
| C-H | C#CCC=CO[CH]C + [H] (hydrogen atom) | 96.7 |
| C-O | [CH]=CCC#C + CC[O] | 101.0 |
| C-H | C#CCC=COC[CH2] + [H] (hydrogen atom) | 102.7 |
| C-C | [C]#C + [CH2]C=COCC | 109.0 |
| C-H | C#CCC=[C]OCC + [H] (hydrogen atom) | 109.4 |
| C-H | C#CC[C]=COCC + [H] (hydrogen atom) | 111.1 |
| C-H | [C]#CCC=COCC + [H] (hydrogen atom) | 133.2 |

### C#CCC=COCC(C)C

| bond | radicals formed | bond dissociation enthalpy (kcal/mol) |
| --- | --- | --- |
| C-O | C#CCC=C[O] + [CH2]C(C)C | 63.9 |
| C-H | C#C[CH]C=COCC(C)C + [H] (hydrogen atom) | 77.8 |
| C-C | C#CCC=CO[CH2] + C[CH]C (isopropyl radical) | 87.5 |
| C-C | C#CCC=COC[CH]C + [CH3] (methyl radical) | 89.8 |
| C-C | C#C[CH2] + [CH]=COCC(C)C | 89.9 |
| C-H | C#CCC=CO[CH]C(C)C + [H] (hydrogen atom) | 97.3 |
| C-H | C#CCC=COC[C](C)C + [H] (hydrogen atom) | 97.9 |
| C-O | [CH]=CCC#C + CC(C)C[O] | 100.8 |
| C-H | C#CCC=COCC([CH2])C + [H] (hydrogen atom) | 102.0 |
| C-H | C#CCC=[C]OCC(C)C + [H] (hydrogen atom) | 108.9 |
| C-C | [C]#C + [CH2]C=COCC(C)C | 108.9 |
| C-H | C#CC[C]=COCC(C)C + [H] (hydrogen atom) | 111.1 |
| C-H | [C]#CCC=COCC(C)C + [H] (hydrogen atom) | 133.2 |